**Geometry, calculated (gas phase, Å, at the energy minimum)**

**NC(=O)[C@H](O)/C=C/S, C4H7NO2S**

Rotational constants (GHz): 3.647, 0.778, 0.669

15
C4H7NO2S
H 2.2189 -0.1358 2.0294
O 1.3283 -2.2196 0.9492
H -1.2368 -0.6881 0.8587
H 1.0168 0.8910 1.3183
S -1.1043 2.8887 -1.5491
C 0.8444 -1.1034 0.8935
O -0.7372 -2.0215 -0.6312
H -1.8405 1.4510 0.1991
N 1.3553 -0.0290 1.5298
C -1.1133 1.4167 -0.6039
C -0.3614 0.3288 -0.7850
C -0.4538 -0.8670 0.1106
H 0.3472 0.2634 -1.6032
H -0.1137 -2.6897 -0.3075
H -0.1499 2.5143 -2.4087

**NC(=O)[C@H](O)/C=C\S, C4H7NO2S**

Rotational constants (GHz): 2.903, 1.092, 0.893

15
C4H7NO2S
O 2.0809 0.9389 -1.4381
H -1.9323 -1.7052 2.5707
O -0.2585 0.2701 -2.3376
C 1.3918 0.3524 -0.6220
H -2.3242 0.4500 1.5716
H -1.3837 1.5194 -0.3863
H 1.1921 -0.4013 1.2847
H -0.0614 -1.1851 -0.9047
S -1.1200 -1.6676 1.5128
C -1.5887 -0.0581 0.9671
N 1.8061 0.0340 0.6189
C -0.0276 -0.0925 -1.0060
C -1.0605 0.5246 -0.1103
H 0.5680 0.6852 -2.6300
H 2.7180 0.3353 0.9093

**NC(=O)[C@H](O)/C=C\[N+](=O)[O-], C4H6N2O4**

Rotational constants (GHz): 2.663, 0.834, 0.708

16
C4H6N2O4
H -0.4215 2.1489 2.0261
O -2.0924 0.2755 1.8012
H -0.9263 0.3579 -1.0829
C 1.4973 -0.9304 -0.5897
O 2.8835 0.1273 -2.0443
H 0.3701 1.7674 0.5156
C 0.2720 -1.1329 -0.1090
N -0.2986 1.5456 1.2337
H 2.3042 -1.6389 -0.5146
H 0.1206 -2.0704 0.4117
H -2.5907 -1.0293 0.4687
O 1.2184 1.2695 -1.2546
C -0.9788 -0.3066 -0.2207
O -2.0713 -1.1718 -0.3396
N 1.8890 0.2401 -1.3483
C -1.1754 0.5481 1.0468